Bond strengths (computed, gas phase, 298.15 K, some bonds left out, from a machine-learned potential, ±1.9 kJ/mol)

**NCNC(=O)NCF**

bond	radicals formed	bond dissociation enthalpy (kJ/mol)
C-F	[CH2]NC(=O)NCN + fluorine atom, [F]	461
N-H	NC[N]C(=O)NCF + hydrogen atom, [H]	438
N-H	NCNC(=O)[N]CF + hydrogen atom, [H]	436
N-H	[NH]CNC(=O)NCF + hydrogen atom, [H]	426
C-H	NCNC(=O)N[CH]F + hydrogen atom, [H]	412
C-N	[NH]C(=O)NCN + [CH2]F	403
C-N	[NH]CN + O=[C]NCF	401
C-N	NCN[C]=O + [NH]CF	393
C-H	N[CH]NC(=O)NCF + hydrogen atom, [H]	387
C-N	[CH2]N + [NH]C(=O)NCF	371
C-N	amino radical, [NH2] + [CH2]NC(=O)NCF	350

**NCNC(=O)N[N+](=O)[O-]**

bond	radicals formed	bond dissociation enthalpy (kJ/mol)
N-H	NC[N]C(=O)N[N+](=O)[O-] + hydrogen atom, [H]	469
N-H	NCNC(=O)[N][N+](=O)[O-] + hydrogen atom, [H]	442
N-H	[NH]CNC(=O)N[N+](=O)[O-] + hydrogen atom, [H]	430
C-N	[NH]CN + O=[C]N[N+](=O)[O-]	424
C-N	[CH2]N + [NH]C(=O)N[N+](=O)[O-]	403
C-H	N[CH]NC(=O)N[N+](=O)[O-] + hydrogen atom, [H]	394
C-N	NCN[C]=O + [NH][N+](=O)[O-]	392
C-N	amino radical, [NH2] + [CH2]NC(=O)N[N+](=O)[O-]	350
N-N	[NH]C(=O)NCN + O=[N+][O-]	208

**NCNC(N)=O**

bond	radicals formed	bond dissociation enthalpy (kJ/mol)
N-H	[NH]C(=O)NCN + hydrogen atom, [H]	451
N-H	NC[N]C(N)=O + hydrogen atom, [H]	435
N-H	[NH]CNC(N)=O + hydrogen atom, [H]	428
C-N	NCN[C]=O + amino radical, [NH2]	406
C-N	[NH]CN + N[C]=O	397
C-H	N[CH]NC(N)=O + hydrogen atom, [H]	390
C-N	[CH2]N + [NH]C(N)=O	370
C-N	amino radical, [NH2] + [CH2]NC(N)=O	350

**NNC(=O)NCF**

bond	radicals formed	bond dissociation enthalpy (kJ/mol)
C-F	[CH2]NC(=O)NN + fluorine atom, [F]	462
N-H	NNC(=O)[N]CF + hydrogen atom, [H]	442
C-H	NNC(=O)N[CH]F + hydrogen atom, [H]	415
C-N	[NH]C(=O)NN + [CH2]F	410
C-N	NN[C]=O + [NH]CF	398
N-H	[NH]NC(=O)NCF + hydrogen atom, [H]	346
N-H	N[N]C(=O)NCF + hydrogen atom, [H]	337
C-N	[NH]N + O=[C]NCF	335
N-N	amino radical, [NH2] + [NH]C(=O)NCF	310

**O=C(NCO)NCF**

bond	radicals formed	bond dissociation enthalpy (kJ/mol)
C-F	[CH2]NC(=O)NCO + fluorine atom, [F]	462
O-H	[O]CNC(=O)NCF + hydrogen atom, [H]	454
N-H	O=C([N]CF)NCO + hydrogen atom, [H]	444
N-H	O=C([N]CO)NCF + hydrogen atom, [H]	443
C-H	O=C(N[CH]F)NCO + hydrogen atom, [H]	418
C-N	[NH]C(=O)NCO + [CH2]F	410
C-N	O=[C]NCF + [NH]CO	409
C-N	O=[C]NCO + [NH]CF	403
C-N	[NH]C(=O)NCF + [CH2]O	399
C-H	O=C(N[CH]O)NCF + hydrogen atom, [H]	398
C-O	[CH2]NC(=O)NCF + hydroxyl radical, [OH]	396

**O=C(NCO)NCO**

bond	radicals formed	bond dissociation enthalpy (kJ/mol)
O-H	[O]CNC(=O)NCO + hydrogen atom, [H]	453
N-H	O=C([N]CO)NCO + hydrogen atom, [H]	442
C-N	O=[C]NCO + [NH]CO	412
C-H	O=C(N[CH]O)NCO + hydrogen atom, [H]	399
C-N	[NH]C(=O)NCO + [CH2]O	398
C-O	[CH2]NC(=O)NCO + hydroxyl radical, [OH]	394

**O=C(NF)NB(O)O**

bond	radicals formed	bond dissociation enthalpy (kJ/mol)
B-O	O=C(NF)N[B]O + hydroxyl radical, [OH]	634
B-N	[NH]C(=O)NF + O[B]O	589
N-H	O=C([N]B(O)O)NF + hydrogen atom, [H]	509
O-H	[O]B(O)NC(=O)NF + hydrogen atom, [H]	508
N-H	O=C([N]F)NB(O)O + hydrogen atom, [H]	394
C-N	O=[C]NB(O)O + [NH]F	346
F-N	[NH]C(=O)NB(O)O + fluorine atom, [F]	299

**C#CCNC(=S)NC**

bond	radicals formed	bond dissociation enthalpy (kJ/mol)
C-H	[C]#CCNC(=S)NC + hydrogen atom, [H]	559
C-C	[C]#C + [CH2]NC(=S)NC	481
N-H	C#CC[N]C(=S)NC + hydrogen atom, [H]	410
N-H	C#CCNC(=S)[N]C + hydrogen atom, [H]	408
C-H	C#CCNC(=S)N[CH2] + hydrogen atom, [H]	386
C-N	C#CCN[C]=S + C[NH]	377
C-N	C#CC[NH] + CN[C]=S	377
C-H	C#C[CH]NC(=S)NC + hydrogen atom, [H]	344
C-N	C#CCNC([NH])=S + methyl radical, [CH3]	332
C-N	C#C[CH2] + CNC([NH])=S	279